**Reaction enthalpies from bond strengths, calculated (isolated molecules, 298.15 K, bond dissociation enthalpies in kJ/mol, from a machine-learned potential, ±2 kJ/mol)**

COC(=O)COCC1CC1 + Cl (hydrogen chloride) -> COC(=O)CCl + OCC1CC1 (hydroxymethylcyclopropane)
Broken: C-O in COC(=O)COCC1CC1 330, Cl-H in Cl (hydrogen chloride) 431
Formed: C-Cl in COC(=O)CCl 319, O-H in OCC1CC1 (hydroxymethylcyclopropane) 439
ΔH = 761 - 758 = 3 kJ/mol

OB(O)C1CCCCC1 (dihydroxyborylcyclohexane) + Cl (hydrogen chloride) -> OB(O)C1CCCCC1Cl + [H][H] (hydrogen)
Broken: C-H in OB(O)C1CCCCC1 (dihydroxyborylcyclohexane) 410, Cl-H in Cl (hydrogen chloride) 431
Formed: C-Cl in OB(O)C1CCCCC1Cl 363, H-H in [H][H] (hydrogen) 435
ΔH = 841 - 798 = 43 kJ/mol